Calculated bond strengths (gas phase, 298.15 K, from a machine-learned potential, ±0.4 kcal/mol)

COc1ncc(F)nn1:

bond  radicals formed                          bond dissociation enthalpy (kcal/mol)
C-O   methyl radical ([CH3]) + [O]c1ncc(F)nn1  80.0
C-O   methoxy radical (C[O]) + Fc1cn[c]nn1     108.9
C-F   COc1nc[c]nn1 + fluorine atom ([F])       124.2
C-H   [CH2]Oc1ncc(F)nn1 + hydrogen atom ([H])  99.7
C-H   COc1n[c]c(F)nn1 + hydrogen atom ([H])    105.9

COc1ncn[nH]1:

bond  radicals formed                         bond dissociation enthalpy (kcal/mol)
C-O   methyl radical ([CH3]) + [O]c1ncn[nH]1  64.0
C-O   methoxy radical (C[O]) + [c]1ncn[nH]1   111.5
C-H   [CH2]Oc1ncn[nH]1 + hydrogen atom ([H])  99.8
C-H   COc1n[c]n[nH]1 + hydrogen atom ([H])    118.4
N-H   COC1=NC=N[N]1 + hydrogen atom ([H])     99.5

COc1ncncn1:

bond  radicals formed                       bond dissociation enthalpy (kcal/mol)
C-O   methyl radical ([CH3]) + [O]c1ncncn1  89.2
C-O   methoxy radical (C[O]) + [c]1ncncn1   109.2
C-H   [CH2]Oc1ncncn1 + hydrogen atom ([H])  99.5
C-H   COc1n[c]ncn1 + hydrogen atom ([H])    108.0

COc1ncno1:

bond  radicals formed                      bond dissociation enthalpy (kcal/mol)
C-O   methyl radical ([CH3]) + [O]c1ncno1  68.2
C-O   methoxy radical (C[O]) + [c]1ncno1   114.3
C-H   [CH2]Oc1ncno1 + hydrogen atom ([H])  100.7
C-H   COc1n[c]no1 + hydrogen atom ([H])    118.1